**Reaction enthalpies from bond strengths, computed (isolated molecules, 298.15 K, bond dissociation enthalpies in kJ/mol, from a machine-learned potential, ±3 kJ/mol)**

CC(=O)Nc1csc(C(C)=O)n1 + ClCl → CC(=O)c1nc(NC(=O)CCl)cs1 + Cl; broken C-H in CC(=O)Nc1csc(C(C)=O)n1 410, Cl-Cl in ClCl 242; formed C-Cl in CC(=O)c1nc(NC(=O)CCl)cs1 331, H-Cl in Cl 431; ΔH 652 - 762 = -110 kJ/mol

C(=Cc1ccccc1)CCc1ccccc1 + CCl → CCCc1ccccc1 + ClC=Cc1ccccc1; broken C-C in C(=Cc1ccccc1)CCc1ccccc1 426, C-Cl in CCl 350; formed C-C in CCCc1ccccc1 377, C-Cl in ClC=Cc1ccccc1 395; ΔH 776 - 772 = 4 kJ/mol